Computed conformers (gas phase, atoms numbered as in the SMILES, hydrogens last, ±0.4 kJ/mol):

C=CC[C@H](O)C(=O)CBr:

conformer: shape, ΔE (kJ/mol)
1: C1-C2-C3-C4 126°; C2-C3-C4-O5 67°; C3-C4-O5-H16 -128°; C3-C4-C6-O7 125°; C4-C6-C8-Br9 -50°; hydrogen bond O5-H···O7 2.00 Å, 0.00
2: C1-C2-C3-C4 -128°; C2-C3-C4-O5 -162°; C3-C4-O5-H16 -119°; C3-C4-C6-O7 115°; C4-C6-C8-Br9 -59°; hydrogen bond O5-H···O7 1.98 Å, 5.52
3: C1-C2-C3-C4 -105°; C2-C3-C4-O5 61°; C3-C4-O5-H16 -47°; C3-C4-C6-O7 -44°; C4-C6-C8-Br9 -82°, 5.52
4: C1-C2-C3-C4 -107°; C2-C3-C4-O5 67°; C3-C4-O5-H16 -114°; C3-C4-C6-O7 119°; C4-C6-C8-Br9 -49°; hydrogen bond O5-H···O7 2.03 Å, 7.03
5: C1-C2-C3-C4 -12°; C2-C3-C4-O5 71°; C3-C4-O5-H16 -141°; C3-C4-C6-O7 135°; C4-C6-C8-Br9 -57°; hydrogen bond O5-H···O7 2.04 Å, 7.68

OCCNc1ccnnc1:

1: H11-O1-C2-C3 175°; O1-C2-C3-N4 -57°; C2-C3-N4-C5 179°; C3-N4-C5-C6 17°, 0.00
2: H11-O1-C2-C3 73°; O1-C2-C3-N4 56°; C2-C3-N4-C5 -176°; C3-N4-C5-C6 -16°, 1.05
3: H11-O1-C2-C3 169°; O1-C2-C3-N4 -63°; C2-C3-N4-C5 -72°; C3-N4-C5-C6 -21°, 2.45
4: H11-O1-C2-C3 175°; O1-C2-C3-N4 -58°; C2-C3-N4-C5 178°; C3-N4-C5-C6 -163°, 2.48
5: H11-O1-C2-C3 73°; O1-C2-C3-N4 56°; C2-C3-N4-C5 -175°; C3-N4-C5-C6 165°, 3.20

OCCO[C@H]1CCS[C@H]2NCCC[C@H](CO)[C@H]12:

1: H18-O1-C2-C3 -52°; O1-C2-C3-O4 61°; C2-C3-O4-C5 -170°; C3-O4-C5-C6 103°; C13-C14-C15-O16 66°; O4 on C5 equatorial; N10 on C9 equatorial; C14 on C17 equatorial, 0.00
2: H18-O1-C2-C3 -56°; O1-C2-C3-O4 58°; C2-C3-O4-C5 -176°; C3-O4-C5-C6 -67°; C13-C14-C15-O16 58°; O4 on C5 equatorial; N10 on C9 equatorial; C14 on C17 equatorial, 3.56
3: H18-O1-C2-C3 60°; O1-C2-C3-O4 -66°; C2-C3-O4-C5 168°; C3-O4-C5-C6 80°; C13-C14-C15-O16 171°; hydrogen bond O1-H···O16 1.93 Å, 6.54
4: H18-O1-C2-C3 -177°; O1-C2-C3-O4 -177°; C2-C3-O4-C5 -175°; C3-O4-C5-C6 87°; C13-C14-C15-O16 169°; O4 on C5 equatorial; N10 on C9 equatorial; C14 on C17 equatorial, 7.61
5: H18-O1-C2-C3 -73°; O1-C2-C3-O4 -178°; C2-C3-O4-C5 -179°; C3-O4-C5-C6 86°; C13-C14-C15-O16 59°; O4 on C5 equatorial; N10 on C9 equatorial; C14 on C17 equatorial, 11.75

OCCO[C@H]1CCS[C@H]2NCCC[C@@H](CO)[C@H]12:

1: H18-O1-C2-C3 53°; O1-C2-C3-O4 -62°; C2-C3-O4-C5 174°; C3-O4-C5-C6 -68°; C13-C14-C15-O16 -174°; O4 on C5 equatorial; N10 on C9 equatorial; C14 on C17 equatorial; hydrogen bond O16-H···O4 1.94 Å, 0.00
2: H18-O1-C2-C3 51°; O1-C2-C3-O4 -56°; C2-C3-O4-C5 -126°; C3-O4-C5-C6 83°; C13-C14-C15-O16 -173°; O4 on C5 equatorial; N10 on C9 equatorial; C14 on C17 equatorial, 5.55
3: H18-O1-C2-C3 -52°; O1-C2-C3-O4 63°; C2-C3-O4-C5 -171°; C3-O4-C5-C6 86°; C13-C14-C15-O16 -65°; O4 on C5 equatorial; N10 on C9 equatorial; C14 on C17 equatorial, 10.56
4: H18-O1-C2-C3 168°; O1-C2-C3-O4 -82°; C2-C3-O4-C5 62°; C3-O4-C5-C6 63°; C13-C14-C15-O16 -171°; O4 on C5 equatorial; N10 on C9 equatorial; C14 on C17 equatorial, 13.52
5: H18-O1-C2-C3 168°; O1-C2-C3-O4 -75°; C2-C3-O4-C5 93°; C3-O4-C5-C6 89°; C13-C14-C15-O16 -70°; O4 on C5 equatorial; N10 on C9 equatorial; C14 on C17 equatorial, 15.89

OCCO[C@H]1CCS[C@H]2NCCC[C@@H](CO)[C@@H]12:

1: H18-O1-C2-C3 51°; O1-C2-C3-O4 -60°; C2-C3-O4-C5 172°; C3-O4-C5-C6 80°; C13-C14-C15-O16 68°; O4 on C5 equatorial; N10 on C9 equatorial; C14 on C17 axial; hydrogen bond N10-H···O16 2.16 Å, 0.00
2: H18-O1-C2-C3 -173°; O1-C2-C3-O4 69°; C2-C3-O4-C5 -96°; C3-O4-C5-C6 150°; C13-C14-C15-O16 50°; O4 on C5 equatorial; N10 on C9 equatorial; C14 on C17 axial; hydrogen bond O16-H···N10 1.97 Å, 0.34
3: H18-O1-C2-C3 -52°; O1-C2-C3-O4 61°; C2-C3-O4-C5 -165°; C3-O4-C5-C6 168°; C13-C14-C15-O16 -57°; O4 on C5 equatorial; N10 on C9 equatorial; C14 on C17 axial, 4.05
4: H18-O1-C2-C3 -56°; O1-C2-C3-O4 61°; C2-C3-O4-C5 -167°; C3-O4-C5-C6 -29°; C13-C14-C15-O16 68°; O4 on C5 equatorial; N10 on C9 equatorial; C14 on C17 axial; hydrogen bond N10-H···O16 2.18 Å, 13.61
5: H18-O1-C2-C3 -37°; O1-C2-C3-O4 54°; C2-C3-O4-C5 78°; C3-O4-C5-C6 116°; C13-C14-C15-O16 -62°; O4 on C5 equatorial; N10 on C9 equatorial; C14 on C17 axial; hydrogen bond O1-H···O4 2.24 Å, 13.84

NCCN(C#Cc1nnns1)C(=O)c1noc(B(O)O)n1:

1: H22-N1-C2-C3 -178°; N1-C2-C3-N4 52°; C2-C3-N4-C5 72°; C3-N4-C12-O13 -5°; N4-C12-C14-N15 -151°; hydrogen bond O20-H···N8 1.96 Å, 0.00
2: H22-N1-C2-C3 64°; N1-C2-C3-N4 -61°; C2-C3-N4-C5 94°; C3-N4-C12-O13 1°; N4-C12-C14-N15 -150°; hydrogen bond O20-H···N8 1.95 Å, 3.59
3: H22-N1-C2-C3 -170°; N1-C2-C3-N4 -60°; C2-C3-N4-C5 -55°; C3-N4-C12-O13 6°; N4-C12-C14-N15 -126°, 19.28
4: H22-N1-C2-C3 -54°; N1-C2-C3-N4 -60°; C2-C3-N4-C5 -71°; C3-N4-C12-O13 4°; N4-C12-C14-N15 -118°, 22.25
5: H22-N1-C2-C3 -76°; N1-C2-C3-N4 178°; C2-C3-N4-C5 81°; C3-N4-C12-O13 0°; N4-C12-C14-N15 -139°, 24.37